Computed conformers (gas phase, atoms numbered as in the SMILES, hydrogens last, machine-learned potential, ±0.1 kcal/mol)

C=C[C@H]1C[C@H]1/C=C\P(C)C:

| conformer | shape | ΔE (kcal/mol) |
| --- | --- | --- |
| 1 | C1-C2-C3-C4 150°; C4-C5-C6-C7 -150°; C6-C7-P8-C9 130° | 0.00 |
| 2 | C1-C2-C3-C4 21°; C4-C5-C6-C7 -143°; C6-C7-P8-C9 -131° | 0.33 |
| 3 | C1-C2-C3-C4 22°; C4-C5-C6-C7 -149°; C6-C7-P8-C9 135° | 0.37 |
| 4 | C1-C2-C3-C4 149°; C4-C5-C6-C7 -170°; C6-C7-P8-C9 -176° | 0.41 |
| 5 | C1-C2-C3-C4 147°; C4-C5-C6-C7 -41°; C6-C7-P8-C9 -61° | 1.61 |

FC(F)(F)OC(=S)CCCl:

| conformer | shape | ΔE (kcal/mol) |
| --- | --- | --- |
| 1 | F1-C2-O5-C6 -62°; C2-O5-C6-S7 2°; O5-C6-C8-C9 -161°; C6-C8-C9-Cl10 72° | 0.00 |
| 2 | F1-C2-O5-C6 -61°; C2-O5-C6-S7 -1°; O5-C6-C8-C9 -56°; C6-C8-C9-Cl10 -61° | 0.13 |
| 3 | F1-C2-O5-C6 -62°; C2-O5-C6-S7 2°; O5-C6-C8-C9 79°; C6-C8-C9-Cl10 -179° | 0.42 |
| 4 | F1-C2-O5-C6 -178°; C2-O5-C6-S7 170°; O5-C6-C8-C9 -93°; C6-C8-C9-Cl10 179° | 4.29 |
| 5 | F1-C2-O5-C6 -44°; C2-O5-C6-S7 142°; O5-C6-C8-C9 -68°; C6-C8-C9-Cl10 -65° | 5.03 |

C=CCO[C@H](c1nnsc1OCC)[C@@H]1CCCCN1:

| conformer | shape | ΔE (kcal/mol) |
| --- | --- | --- |
| 1 | C1-C2-C3-O4 0°; C2-C3-O4-C5 -176°; C3-O4-C5-C6 -69°; O4-C5-C6-N7 -76°; S9-C10-O11-C12 -26°; C5 on C14 equatorial | 0.00 |
| 2 | C1-C2-C3-O4 126°; C2-C3-O4-C5 104°; C3-O4-C5-C6 -62°; O4-C5-C6-N7 -75°; S9-C10-O11-C12 -2°; C5 on C14 equatorial | 0.68 |
| 3 | C1-C2-C3-O4 128°; C2-C3-O4-C5 175°; C3-O4-C5-C6 -68°; O4-C5-C6-N7 152°; S9-C10-O11-C12 -15°; C5 on C14 equatorial | 0.99 |
| 4 | C1-C2-C3-O4 -119°; C2-C3-O4-C5 -81°; C3-O4-C5-C6 -71°; O4-C5-C6-N7 114°; S9-C10-O11-C12 -23°; C5 on C14 equatorial | 1.87 |
| 5 | C1-C2-C3-O4 -3°; C2-C3-O4-C5 178°; C3-O4-C5-C6 -73°; O4-C5-C6-N7 -73°; S9-C10-O11-C12 -2°; C5 on C14 equatorial | 3.09 |

O=C1CC[C@H](O)C[C@H]1Cc1ccccc1:

| conformer | shape | ΔE (kcal/mol) |
| --- | --- | --- |
| 1 | C4-C5-O6-H21 -180°; C7-C8-C9-C10 -62°; C8-C9-C10-C11 -72° | 0.00 |
| 2 | C4-C5-O6-H21 62°; C7-C8-C9-C10 -164°; C8-C9-C10-C11 80° | 0.75 |
| 3 | C4-C5-O6-H21 176°; C7-C8-C9-C10 47°; C8-C9-C10-C11 82° | 0.83 |
| 4 | C4-C5-O6-H21 -65°; C7-C8-C9-C10 -160°; C8-C9-C10-C11 -91° | 2.28 |
| 5 | C4-C5-O6-H21 -176°; C7-C8-C9-C10 -60°; C8-C9-C10-C11 -70° | 2.29 |

O=C1CC[C@H](O)C[C@@H]1Cc1ccccc1:

| conformer | shape | ΔE (kcal/mol) |
| --- | --- | --- |
| 1 | C4-C5-O6-H21 -178°; C7-C8-C9-C10 63°; C8-C9-C10-C11 -103° | 0.00 |
| 2 | C4-C5-O6-H21 179°; C7-C8-C9-C10 162°; C8-C9-C10-C11 -83° | 0.74 |
| 3 | C4-C5-O6-H21 57°; C7-C8-C9-C10 159°; C8-C9-C10-C11 -84° | 0.77 |
| 4 | C4-C5-O6-H21 -175°; C7-C8-C9-C10 -47°; C8-C9-C10-C11 -84° | 0.91 |
| 5 | C4-C5-O6-H21 58°; C7-C8-C9-C10 -50°; C8-C9-C10-C11 -85° | 1.01 |

C[C@H]1CC[C@H](CCC(=O)O)[C@](Cc2ccccc2)(C(F)F)C1:

| conformer | shape | ΔE (kcal/mol) |
| --- | --- | --- |
| 1 | C4-C5-C6-C7 75°; C5-C6-C7-C8 170°; C6-C7-C8-O9 -80°; C7-C8-O10-H36 -177°; C5-C11-C12-C13 55°; C1 on C2 equatorial; C6 on C5 equatorial; C12 on C11 equatorial; C19 on C11 axial | 0.00 |
| 2 | C4-C5-C6-C7 65°; C5-C6-C7-C8 171°; C6-C7-C8-O9 -94°; C7-C8-O10-H36 -177°; C5-C11-C12-C13 177°; C1 on C2 equatorial; C6 on C5 equatorial; C12 on C11 equatorial; C19 on C11 axial | 1.86 |
| 3 | C4-C5-C6-C7 66°; C5-C6-C7-C8 -89°; C6-C7-C8-O9 -29°; C7-C8-O10-H36 177°; C5-C11-C12-C13 -61°; C1 on C2 equatorial; C6 on C5 equatorial; C12 on C11 equatorial; C19 on C11 axial | 2.51 |
| 4 | C4-C5-C6-C7 -43°; C5-C6-C7-C8 84°; C6-C7-C8-O9 28°; C7-C8-O10-H36 -177°; C5-C11-C12-C13 169°; C1 on C2 equatorial; C6 on C5 equatorial; C12 on C11 equatorial; C19 on C11 axial | 3.74 |
| 5 | C4-C5-C6-C7 171°; C5-C6-C7-C8 -56°; C6-C7-C8-O9 -20°; C7-C8-O10-H36 178°; C5-C11-C12-C13 162°; C1 on C2 equatorial; C6 on C5 equatorial; C12 on C11 equatorial; C19 on C11 axial | 5.07 |